## Reaction enthalpies from bond strengths, computed (gas phase, 298.15 K, bond dissociation enthalpies in kJ/mol, from a machine-learned potential, ±2 kJ/mol)

COC(=O)CC(=O)N(C)CBr + [H][H] → COC=O + CC(=O)N(C)CBr
Broken: C-C in COC(=O)CC(=O)N(C)CBr 371.9, H-H in [H][H] 435.4
Formed: C-H in COC=O 415.9, C-H in CC(=O)N(C)CBr 414.6
ΔH = 807.3 - 830.5 = -23.2 kJ/mol